## Calculated bonds broken and formed (gas phase, 298.15 K, bond dissociation enthalpies in kcal/mol, machine-learned potential, ±0.6 kcal/mol)

CC(=O)COC(=N)Cc1ccco1 + Cl (hydrogen chloride) -> CC(=O)COC(=N)CCl + c1ccoc1 (furan)
Broken: C-C in CC(=O)COC(=N)Cc1ccco1 106.6, Cl-H in Cl (hydrogen chloride) 103.0
Formed: C-Cl in CC(=O)COC(=N)CCl 76.6, C-H in c1ccoc1 (furan) 119.9
ΔH = 209.6 - 196.5 = 13.1 kcal/mol

O=S(=O)(O)OCc1ccncc1 + Cl (hydrogen chloride) -> O=S(=O)(O)OCCl + c1ccncc1 (pyridine)
Broken: C-C in O=S(=O)(O)OCc1ccncc1 102.7, Cl-H in Cl (hydrogen chloride) 103.0
Formed: C-Cl in O=S(=O)(O)OCCl 84.0, C-H in c1ccncc1 (pyridine) 111.9
ΔH = 205.7 - 195.9 = 9.8 kcal/mol